Calculated bonds broken and formed (isolated molecules, 298.15 K, bond dissociation enthalpies in kcal/mol, from a machine-learned potential, ±0.6 kcal/mol)

CC(=O)Nc1ccc(S)c(-c2ccccc2)c1 + water, O → acetic acid, CC(=O)O + Nc1ccc(S)c(-c2ccccc2)c1: ΔH 1.5 kcal/mol
  broken: C-N in CC(=O)Nc1ccc(S)c(-c2ccccc2)c1 81.0, O-H in water, O 118.6
  formed: C-O in acetic acid, CC(=O)O 109.3, N-H in Nc1ccc(S)c(-c2ccccc2)c1 88.8

CC(=O)Oc1cc(N)ccc1C(C)C + chlorine, ClCl → hydrogen chloride, Cl + CC(C)c1ccc(N)cc1OC(=O)CCl: ΔH -22.8 kcal/mol
  broken: H-C in CC(=O)Oc1cc(N)ccc1C(C)C 98.7, Cl-Cl in chlorine, ClCl 57.8
  formed: H-Cl in hydrogen chloride, Cl 103.0, C-Cl in CC(C)c1ccc(N)cc1OC(=O)CCl 76.3